Effects of one substituent (calculated, gas phase, 298.15 K, from a machine-learned potential, ±3 kJ/mol)

**Addition of hydrogen cyanide to the carbonyl group with C#N**

substituent: molecule; product; reaction enthalpy (kJ/mol)
methoxy: COCC(=O)c1cccc(C)c1; COCC(O)(C#N)c1cccc(C)c1; -48.9
dimethylamino: Cc1cccc(C(=O)CN(C)C)c1; Cc1cccc(C(O)(C#N)CN(C)C)c1; -48.8
amino: Cc1cccc(C(=O)CN)c1; Cc1cccc(C(O)(C#N)CN)c1; -48.0
fluoro: Cc1cccc(C(=O)CF)c1; Cc1cccc(C(O)(C#N)CF)c1; -47.6
mercapto: Cc1cccc(C(=O)CS)c1; Cc1cccc(C(O)(C#N)CS)c1; -46.3
methoxycarbonyl: COC(=O)CC(=O)c1cccc(C)c1; COC(=O)CC(O)(C#N)c1cccc(C)c1; -46.1
chloro: Cc1cccc(C(=O)CCl)c1; Cc1cccc(C(O)(C#N)CCl)c1; -44.7
phenyl: Cc1cccc(C(=O)Cc2ccccc2)c1; Cc1cccc(C(O)(C#N)Cc2ccccc2)c1; -42.8
acetamido: CC(=O)NCC(=O)c1cccc(C)c1; CC(=O)NCC(O)(C#N)c1cccc(C)c1; -42.6
carboxy: Cc1cccc(C(=O)CC(=O)O)c1; Cc1cccc(C(O)(C#N)CC(=O)O)c1; -42.4
acetoxy: CC(=O)OCC(=O)c1cccc(C)c1; CC(=O)OCC(O)(C#N)c1cccc(C)c1; -42.3
nitro: Cc1cccc(C(=O)C[N+](=O)[O-])c1; Cc1cccc(C(O)(C#N)C[N+](=O)[O-])c1; -42.3
bromo: Cc1cccc(C(=O)CBr)c1; Cc1cccc(C(O)(C#N)CBr)c1; -41.8
carbamoyl: Cc1cccc(C(=O)CC(N)=O)c1; Cc1cccc(C(O)(C#N)CC(N)=O)c1; -41.5
vinyl: C=CCC(=O)c1cccc(C)c1; C=CCC(O)(C#N)c1cccc(C)c1; -41.1
cyclopropyl: Cc1cccc(C(=O)CC2CC2)c1; Cc1cccc(C(O)(C#N)CC2CC2)c1; -40.7
methylthio: CSCC(=O)c1cccc(C)c1; CSCC(O)(C#N)c1cccc(C)c1; -40.6
methylsulfonyl: Cc1cccc(C(=O)CS(C)(=O)=O)c1; Cc1cccc(C(O)(C#N)CS(C)(=O)=O)c1; -40.6
ethynyl: C#CCC(=O)c1cccc(C)c1; C#CCC(O)(C#N)c1cccc(C)c1; -39.8
ethyl: CCCC(=O)c1cccc(C)c1; CCCC(O)(C#N)c1cccc(C)c1; -37.1
benzyl: Cc1cccc(C(=O)CCc2ccccc2)c1; Cc1cccc(C(O)(C#N)CCc2ccccc2)c1; -37.0
methyl: CCC(=O)c1cccc(C)c1; CCC(O)(C#N)c1cccc(C)c1; -36.7
hydroxy: Cc1cccc(C(=O)CO)c1; Cc1cccc(C(O)(C#N)CO)c1; -35.2
cyano: Cc1cccc(C(=O)CC#N)c1; Cc1cccc(C(O)(C#N)CC#N)c1; -35.1
hydroxymethyl: Cc1cccc(C(=O)CCO)c1; Cc1cccc(C(O)(C#N)CCO)c1; -34.8
aminomethyl: Cc1cccc(C(=O)CCN)c1; Cc1cccc(C(O)(C#N)CCN)c1; -34.0
H: CC(=O)c1cccc(C)c1; Cc1cccc(C(C)(O)C#N)c1; -33.5
trifluoromethyl: Cc1cccc(C(=O)CC(F)(F)F)c1; Cc1cccc(C(O)(C#N)CC(F)(F)F)c1; -30.9
isopropyl: Cc1cccc(C(=O)CC(C)C)c1; Cc1cccc(C(O)(C#N)CC(C)C)c1; -30.9
tert-butyl: Cc1cccc(C(=O)CC(C)(C)C)c1; Cc1cccc(C(O)(C#N)CC(C)(C)C)c1; -27.4

**Bond dissociation enthalpy**

substituent: molecule; product; bond dissociation enthalpy (kJ/mol)
amino: NCCCCc1ccccc1; [CH2]CCN + [CH2]c1ccccc1; 322.8
methyl: CCCCCc1ccccc1; [CH2]CCC + [CH2]c1ccccc1; 322.8
H: CCCCc1ccccc1; [CH2]CC + [CH2]c1ccccc1; 322.9
hydroxymethyl: OCCCCCc1ccccc1; [CH2]CCCO + [CH2]c1ccccc1; 323.1
cyclopropyl: c1ccc(CCCCC2CC2)cc1; [CH2]c1ccccc1 + [CH2]CCC1CC1; 323.2
ethyl: CCCCCCc1ccccc1; [CH2]CCCC + [CH2]c1ccccc1; 323.2
isopropyl: CC(C)CCCCc1ccccc1; [CH2]CCC(C)C + [CH2]c1ccccc1; 323.2
mercapto: SCCCCc1ccccc1; [CH2]CCS + [CH2]c1ccccc1; 323.4
methoxy: COCCCCc1ccccc1; [CH2]CCOC + [CH2]c1ccccc1; 323.6
benzyl: c1ccc(CCCCCc2ccccc2)cc1; [CH2]c1ccccc1 + [CH2]CCCc1ccccc1; 323.7
aminomethyl: NCCCCCc1ccccc1; [CH2]CCCN + [CH2]c1ccccc1; 323.7
vinyl: C=CCCCCc1ccccc1; [CH2]CCC=C + [CH2]c1ccccc1; 323.8
hydroxy: OCCCCc1ccccc1; [CH2]CCO + [CH2]c1ccccc1; 324.0
formyl: O=CCCCCc1ccccc1; [CH2]CCC=O + [CH2]c1ccccc1; 324.1
methoxycarbonyl: COC(=O)CCCCc1ccccc1; [CH2]CCC(=O)OC + [CH2]c1ccccc1; 324.3
carboxy: O=C(O)CCCCc1ccccc1; [CH2]CCC(=O)O + [CH2]c1ccccc1; 324.4
tert-butyl: CC(C)(C)CCCCc1ccccc1; [CH2]CCC(C)(C)C + [CH2]c1ccccc1; 324.4
ethynyl: C#CCCCCc1ccccc1; C#CCC[CH2] + [CH2]c1ccccc1; 324.5
phenyl: c1ccc(CCCCc2ccccc2)cc1; [CH2]c1ccccc1 + [CH2]CCc1ccccc1; 324.7
trifluoromethyl: FC(F)(F)CCCCc1ccccc1; [CH2]CCC(F)(F)F + [CH2]c1ccccc1; 324.9
fluoro: FCCCCc1ccccc1; [CH2]CCF + [CH2]c1ccccc1; 324.9
dimethylamino: CN(C)CCCCc1ccccc1; [CH2]CCN(C)C + [CH2]c1ccccc1; 325.1
acetoxy: CC(=O)OCCCCc1ccccc1; [CH2]CCOC(C)=O + [CH2]c1ccccc1; 325.2
nitrosooxy: O=NOCCCCc1ccccc1; [CH2]CCON=O + [CH2]c1ccccc1; 325.3
bromo: BrCCCCc1ccccc1; [CH2]CCBr + [CH2]c1ccccc1; 325.4
carbamoyl: NC(=O)CCCCc1ccccc1; [CH2]CCC(N)=O + [CH2]c1ccccc1; 325.5
chloro: ClCCCCc1ccccc1; [CH2]CCCl + [CH2]c1ccccc1; 325.6
acetyl: CC(=O)CCCCc1ccccc1; [CH2]CCC(C)=O + [CH2]c1ccccc1; 325.7
cyano: N#CCCCCc1ccccc1; [CH2]CCC#N + [CH2]c1ccccc1; 326.2
acetamido: CC(=O)NCCCCc1ccccc1; [CH2]CCNC(C)=O + [CH2]c1ccccc1; 326.4
methylthio: CSCCCCc1ccccc1; [CH2]CCSC + [CH2]c1ccccc1; 326.6
nitro: O=[N+]([O-])CCCCc1ccccc1; [CH2]CC[N+](=O)[O-] + [CH2]c1ccccc1; 327.2
methylsulfonyl: CS(=O)(=O)CCCCc1ccccc1; [CH2]CCS(C)(=O)=O + [CH2]c1ccccc1; 327.6
methylsulfonyloxy: CS(=O)(=O)OCCCCc1ccccc1; [CH2]CCOS(C)(=O)=O + [CH2]c1ccccc1; 327.8
sulfooxy: O=S(=O)(O)OCCCCc1ccccc1; [CH2]CCOS(=O)(=O)O + [CH2]c1ccccc1; 338.7

**Deprotonation enthalpy**

substituent: molecule; product; deprotonation enthalpy (kJ/mol)
nitro: O=CCC(=O)[N+](=O)[O-]; O=C[CH-]C(=O)[N+](=O)[O-]; 1312.9
carboxymethyl: O=CCC(=O)CC(=O)O; O=C[CH-]C(=O)CC(=O)O; 1329.1
bromo: O=CCC(=O)Br; O=C[CH-]C(=O)Br; 1332.9
trifluoromethyl: O=CCC(=O)C(F)(F)F; O=C[CH-]C(=O)C(F)(F)F; 1342.1
methylsulfinyl: CS(=O)C(=O)CC=O; CS(=O)C(=O)[CH-]C=O; 1349.3
trifluoromethoxy: O=CCC(=O)OC(F)(F)F; O=C[CH-]C(=O)OC(F)(F)F; 1350.1
4-cyanophenyl: N#Cc1ccc(C(=O)CC=O)cc1; N#Cc1ccc(C(=O)[CH-]C=O)cc1; 1359.4
formyl: O=CCC(=O)C=O; O=C[CH-]C(=O)C=O; 1364.6
acetoxy: CC(=O)OC(=O)CC=O; CC(=O)OC(=O)[CH-]C=O; 1365.8
silyl: O=CCC(=O)[SiH3]; O=C[CH-]C(=O)[SiH3]; 1370.0
4-(trifluoromethyl)phenyl: O=CCC(=O)c1ccc(C(F)(F)F)cc1; O=C[CH-]C(=O)c1ccc(C(F)(F)F)cc1; 1370.3
fluoro: O=CCC(=O)F; O=C[CH-]C(=O)F; 1370.6
carbamoyl: NC(=O)C(=O)CC=O; NC(=O)C(=O)[CH-]C=O; 1371.1
4-pyridyl: O=CCC(=O)c1ccncc1; O=C[CH-]C(=O)c1ccncc1; 1371.5
hydroxy: O=CCC(=O)O; O=C[CH-]C(=O)O; 1371.6
mercapto: O=CCC(=O)S; O=C[CH-]C(=O)S; 1372.7
hydroxymethyl: O=CCC(=O)CO; O=C[CH-]C(=O)CO; 1376.3
acetyl: CC(=O)C(=O)CC=O; CC(=O)C(=O)[CH-]C=O; 1377.6
ethynyl: C#CC(=O)CC=O; C#CC(=O)[CH-]C=O; 1379.5
H: O=CCC=O; O=C[CH-]C=O; 1384.0
2-oxopropyl: CC(=O)CC(=O)CC=O; CC(=O)CC(=O)[CH-]C=O; 1384.9
4-fluorophenyl: O=CCC(=O)c1ccc(F)cc1; O=C[CH-]C(=O)c1ccc(F)cc1; 1388.1
2-thienyl: O=CCC(=O)c1cccs1; O=C[CH-]C(=O)c1cccs1; 1391.7
oxiranyl: O=CCC(=O)C1CO1; O=C[CH-]C(=O)C1CO1; 1392.7
methylthio: CSC(=O)CC=O; CSC(=O)[CH-]C=O; 1392.7
propargyl: C#CCC(=O)CC=O; C#CCC(=O)[CH-]C=O; 1397.3
phenyl: O=CCC(=O)c1ccccc1; O=C[CH-]C(=O)c1ccccc1; 1397.6
trimethylsilyl: C[Si](C)(C)C(=O)CC=O; C[Si](C)(C)C(=O)[CH-]C=O; 1397.9
aminomethyl: NCC(=O)CC=O; NCC(=O)[CH-]C=O; 1399.0
benzyl: O=CCC(=O)Cc1ccccc1; O=C[CH-]C(=O)Cc1ccccc1; 1400.9
2-furyl: O=CCC(=O)c1ccco1; O=C[CH-]C(=O)c1ccco1; 1402.3
4-methylphenyl: Cc1ccc(C(=O)CC=O)cc1; Cc1ccc(C(=O)[CH-]C=O)cc1; 1402.4
4-methoxyphenyl: COc1ccc(C(=O)CC=O)cc1; COc1ccc(C(=O)[CH-]C=O)cc1; 1406.1
methoxymethyl: COCC(=O)CC=O; COCC(=O)[CH-]C=O; 1407.5
cyclopropyl: O=CCC(=O)C1CC1; O=C[CH-]C(=O)C1CC1; 1408.7
isopropenyl: C=C(C)C(=O)CC=O; C=C(C)C(=O)[CH-]C=O; 1410.0
amino: NC(=O)CC=O; NC(=O)[CH-]C=O; 1412.7
4-aminophenyl: Nc1ccc(C(=O)CC=O)cc1; Nc1ccc(C(=O)[CH-]C=O)cc1; 1413.1
tert-butyl: CC(C)(C)C(=O)CC=O; CC(C)(C)C(=O)[CH-]C=O; 1413.9
methoxy: COC(=O)CC=O; COC(=O)[CH-]C=O; 1417.1